**Isomers (calculated, gas phase, 298.15 K)**

C6H10N2O3 (±0.9 kJ/mol):

| isomer | enthalpy above the lowest of these (kJ/mol) |
| --- | --- |
| CC(=O)[C@H]1CNC[C@@H]1[N+](=O)[O-] | 0 |
| CC(=O)[C@H]1CNC[C@H]1[N+](=O)[O-] | 5 |

C8H14S2 (±0.8 kJ/mol):

| isomer | enthalpy above the lowest of these (kJ/mol) |
| --- | --- |
| C=C[C@H](S/C=C/S)C(C)C | 8 |
| C=C[C@H](S/C=C\S)C(C)C | 0 |

C10H10ClNO2 (±1 kJ/mol):

| isomer | enthalpy above the lowest of these (kJ/mol) |
| --- | --- |
| CC(=O)O/C=N/Cc1ccc(Cl)cc1 | 1 |
| CC(=O)O/C=N\Cc1ccc(Cl)cc1 | 0 |

C8H7N3S (±0.9 kJ/mol):

| isomer | enthalpy above the lowest of these (kJ/mol) |
| --- | --- |
| C(=N/c1cscn1)/c1cc[nH]c1 | 25 |
| C(=N\c1cscn1)/c1cc[nH]c1 | 0 |

C5H11NOSi (±0.8 kJ/mol):

| isomer | enthalpy above the lowest of these (kJ/mol) |
| --- | --- |
| C=C([SiH3])CO/C=C\N | 0 |
| C=C([SiH3])CO/C=C/N | 14 |

C9H16N2O2 (±1 kJ/mol):

| isomer | enthalpy above the lowest of these (kJ/mol) |
| --- | --- |
| CC[C@]12CCC[C@@]1(/C=N\O)OCN2 | 6 |
| CC[C@]12CCC[C@@]1(/C=N/O)OCN2 | 0 |
| CC[C@]12CCC[C@]1(/C=N\O)OCN2 | 98 |
| CC[C@]12CCC[C@]1(/C=N/O)OCN2 | 86 |

C6H9BrO2 (±0.8 kJ/mol):

| isomer | enthalpy above the lowest of these (kJ/mol) |
| --- | --- |
| O=C(O)C[C@H]1CC[C@@H]1Br | 0 |
| O=C(O)C[C@H]1CC[C@H]1Br | 3 |

C10H10ClNO3S (±3 kJ/mol):

| isomer | enthalpy above the lowest of these (kJ/mol) |
| --- | --- |
| O=[N+]([O-])c1ccc(CC(=S)OCCCl)cc1 | 242 |
| CS(=O)(=O)[C@H]1C(=O)N[C@@H]1c1ccc(Cl)cc1 | 0 |
| CS(=O)(=O)C[C@](O)(C#N)c1ccc(Cl)cc1 | 15 |
| CS(=O)(=O)CC(=O)/N=C/c1ccc(Cl)cc1 | 3 |
| CS(=O)(=O)[C@](O)(C#N)Cc1ccc(Cl)cc1 | 24 |